**Isomers (computed, gas phase, 298.15 K)**

C10H11P (±0.02 eV)

| isomer | relative enthalpy (eV) |
| --- | --- |
| C#Cc1cccc(P(C)C)c1 | 0.000 |
| C#C[P@H]Cc1ccc(C)cc1 | 0.169 |
| C#CC[P@H]Cc1ccccc1 | 0.271 |
| C#CC[P@H]c1ccc(C)cc1 | 0.288 |

C10H13N3O4 (±0.03 eV)

| isomer | relative enthalpy (eV) |
| --- | --- |
| O=C(Oc1nc[nH]n1)[C@]12CCCC[C@H]1OCO2 | 0.000 |
| CC(=O)NC[C@](N)(O)c1ccc([N+](=O)[O-])cc1 | 1.130 |
| O=C(O[C@]12CCNC[C@H]1CCO2)c1conn1 | 1.204 |
| COc1ccc([C@H](N)C(=O)NC[N+](=O)[O-])cc1 | 1.936 |
| CC(=O)N[C@H]1CCc2nocc2C[C@H]1[N+](=O)[O-] | 2.550 |

C15H18O2 (±0.03 eV)

| isomer | relative enthalpy (eV) |
| --- | --- |
| CC(=O)O[C@H]1CCC=C[C@@H]1Cc1ccccc1 | 0.000 |
| C=C[C@H](Cc1ccccc1)C[C@H](C=C)C(=O)O | 0.776 |
| C=C[C@H](OC(=O)Cc1ccc(C)cc1)C(=C)C | 0.920 |
| C=C[C@H](Cc1ccccc1)OC(=O)CC(=C)C | 0.922 |
| C=C/C=C(\Oc1ccccc1)C(=O)C(C)(C)C | 1.513 |

C6H13NO (±0.008 eV)

| isomer | relative enthalpy (eV) |
| --- | --- |
| C/[N+]([O-])=C/C(C)(C)C | 0.000 |
| C/[N+]([O-])=C\C(C)(C)C | 0.321 |

C10H16O3 (±0.01 eV)

| isomer | relative enthalpy (eV) |
| --- | --- |
| CC(C)(C)CC(=O)/C=C(\O)[C@H]1CO1 | 0.000 |
| CC(C)(C)CC(=O)/C=C(/O)[C@H]1CO1 | 0.281 |

C14H16N2 (±0.03 eV)

| isomer | relative enthalpy (eV) |
| --- | --- |
| NCCc1cccc(-c2ccc(N)cc2)c1 | 0.000 |
| Nc1cccc(NCCc2ccccc2)c1 | 0.162 |
| Nc1ccc(CCCc2ccncc2)cc1 | 0.173 |
| Cc1ccc([C@H](N)Cc2ccncc2)cc1 | 0.244 |
| NCCNc1cccc(-c2ccccc2)c1 | 0.288 |
| NC[C@H](Cc1ccncc1)c1ccccc1 | 0.395 |
| NCc1cccc(NCc2ccccc2)c1 | 0.480 |
| CN(C)Cc1cccc(-c2ccncc2)c1 | 0.765 |
| C=C(C)CN(C)/C=C/c1ccc(C#N)cc1 | 1.629 |
| C/N=C(\Cc1ccc(C#N)cc1)C1CCC1 | 1.783 |
| CN(/C=C/c1ccc(C#N)cc1)CC1CC1 | 2.044 |
| CN(/C=C/C1CC1)Cc1ccc(C#N)cc1 | 2.254 |

C12H17N6O2P (±0.013 eV)

| isomer | relative enthalpy (eV) |
| --- | --- |
| C[P@](CNC(=O)[C@@H]1CCCNc2nonc21)c1cc[nH]n1 | 0.000 |
| C[P@](CNC(=O)[C@H]1CCCNc2nonc21)c1cc[nH]n1 | 0.244 |

C10H10N2O2S (±0.03 eV)

| isomer | relative enthalpy (eV) |
| --- | --- |
| Nc1ccc([C@H]2C(=O)NC(=O)[C@@H]2S)cc1 | 0.000 |
| N#CCCSCc1ccc([N+](=O)[O-])cc1 | 3.909 |